Computed conformers of C[C@H](Oc1nc([P@](C)CC(F)F)ns1)C(F)F (isolated molecules, atoms numbered as in the SMILES, hydrogens last, machine-learned potential, ±0.4 kJ/mol)

conformer: shape, relative energy (kJ/mol)
- 1: C1-C2-O3-C4 80°; C2-O3-C4-N5 3°; N5-C6-P7-C8 -53°; C6-P7-C9-C10 60°; P7-C9-C10-F11 -171°, 0.00
- 2: C1-C2-O3-C4 161°; C2-O3-C4-N5 -2°; N5-C6-P7-C8 154°; C6-P7-C9-C10 65°; P7-C9-C10-F11 -50°, 1.81
- 3: C1-C2-O3-C4 159°; C2-O3-C4-N5 2°; N5-C6-P7-C8 -59°; C6-P7-C9-C10 -174°; P7-C9-C10-F11 61°, 1.83
- 4: C1-C2-O3-C4 160°; C2-O3-C4-N5 -1°; N5-C6-P7-C8 -171°; C6-P7-C9-C10 -75°; P7-C9-C10-F11 79°, 2.74
- 5: C1-C2-O3-C4 158°; C2-O3-C4-N5 3°; N5-C6-P7-C8 161°; C6-P7-C9-C10 175°; P7-C9-C10-F11 61°, 4.97